Distorted molecules: calculated positions (Å) and forces (eV/Å, ±0.009); atoms in the order of the SMILES, hydrogens last

[SiH3]c1ccc(Cc2ccccc2)cc1

Energy above the relaxed shape: 0.36 eV

Positions:
Si1 -2.42 -3.46 -2.38
C2 -1.57 -2.34 -1.16
C3 -1.93 -0.94 -1.07
C4 -1.29 -0.14 -0.09
C5 -0.33 -0.68 0.79
C6 0.31 0.23 1.82
C7 1.01 1.42 1.20
C8 0.51 2.70 1.41
C9 1.17 3.78 0.78
C10 2.26 3.58 -0.04
C11 2.76 2.30 -0.21
C12 2.13 1.21 0.42
C13 -0.04 -2.00 0.72
C14 -0.66 -2.83 -0.20
H15 -3.84 -3.69 -1.99
H16 -2.42 -2.83 -3.68
H17 -1.70 -4.78 -2.43
H18 -2.62 -0.55 -1.72
H19 -1.51 0.91 -0.10
H20 1.01 -0.40 2.41
H21 -0.42 0.55 2.54
H22 -0.37 2.87 2.04
H23 0.77 4.78 0.91
H24 2.74 4.43 -0.51
H25 3.66 2.13 -0.85
H26 2.51 0.19 0.22
H27 0.70 -2.48 1.42
H28 -0.40 -3.92 -0.24

Forces:
Si1 0.05 -0.36 0.74
C2 -0.35 0.85 0.78
C3 2.57 -1.65 2.01
C4 -0.28 -1.17 -0.96
C5 -0.93 2.14 -0.08
C6 1.11 -1.16 -0.02
C7 -0.59 -0.52 0.79
C8 0.41 0.54 -0.42
C9 -0.79 0.08 0.24
C10 0.10 -0.20 0.27
C11 0.58 -0.55 -0.37
C12 0.96 -0.12 -1.03
C13 1.43 -1.97 1.24
C14 -0.49 -1.13 -1.51
H15 0.24 0.00 -0.06
H16 0.01 0.20 -0.59
H17 -0.18 0.32 -0.01
H18 -1.21 0.84 -1.15
H19 0.00 0.32 0.26
H20 -0.27 0.61 -0.47
H21 -0.65 0.35 0.33
H22 0.41 -0.11 -0.27
H23 0.11 -0.10 0.05
H24 0.05 0.08 -0.10
H25 -0.89 0.11 0.62
H26 -0.37 0.74 0.32
H27 -0.87 0.77 -0.76
H28 -0.16 1.09 0.15

CC(=O)C/C=C/C=C/C=C\OC(C)=O

Energy above the relaxed shape: 2.17 eV

Positions:
C1 -2.15 -4.65 -2.91
C2 -1.36 -4.24 -1.77
O3 -1.37 -4.75 -0.61
C4 -0.35 -3.00 -2.02
C5 0.18 -2.54 -0.76
C6 0.16 -1.20 -0.43
C7 0.79 -0.63 0.78
C8 0.79 0.71 1.09
C9 1.24 1.24 2.25
C10 1.31 2.48 2.52
O11 0.75 3.40 1.67
C12 0.75 4.84 2.03
C13 0.04 5.58 0.93
O14 1.36 5.17 2.96
H15 -2.90 -3.84 -3.19
H16 -2.69 -5.54 -2.71
H17 -1.56 -4.74 -3.91
H18 -0.82 -2.33 -2.60
H19 0.45 -3.46 -2.65
H20 0.60 -3.17 -0.02
H21 -0.20 -0.47 -1.18
H22 1.22 -1.40 1.53
H23 0.34 1.40 0.21
H24 1.72 0.59 2.95
H25 1.68 2.90 3.53
H26 -0.96 5.38 0.92
H27 0.47 5.44 -0.03
H28 0.28 6.69 1.24

Forces:
C1 -1.03 0.59 -3.19
C2 2.42 0.83 4.31
O3 -0.41 1.18 -4.00
C4 0.56 -5.52 0.93
C5 0.15 3.61 1.24
C6 1.06 -0.49 -0.31
C7 -0.25 -0.44 0.80
C8 -2.57 -2.06 -5.95
C9 1.64 -2.03 1.54
C10 0.18 5.61 3.10
O11 -0.40 1.65 0.01
C12 -0.44 -4.47 -3.18
C13 3.10 3.54 1.99
O14 1.02 1.79 2.41
H15 0.81 -0.78 0.67
H16 -0.29 -0.63 0.05
H17 -0.55 -0.01 1.88
H18 -1.62 2.75 -1.81
H19 -0.35 0.27 0.33
H20 0.14 -0.83 0.09
H21 -0.02 -0.40 0.55
H22 -0.66 1.33 -1.13
H23 1.06 -1.39 2.36
H24 0.06 -0.51 0.47
H25 -0.56 -0.70 -1.99
H26 -2.50 -0.44 0.06
H27 0.41 -0.52 -0.42
H28 -0.97 -1.92 -0.82

F[C@@H]1CC[C@H](OC(F)(F)F)C1

Energy above the relaxed shape: 3.01 eV

Positions:
F1 1.27 -1.51 -1.86
C2 0.22 -1.73 -1.13
C3 -0.85 -0.67 -1.55
C4 -0.57 0.51 -0.83
C5 -0.05 0.12 0.48
O6 0.93 0.78 1.15
C7 0.55 1.95 1.74
F8 1.73 2.51 2.28
F9 -0.18 1.75 2.73
F10 -0.05 2.91 1.07
C11 0.48 -1.43 0.35
H12 0.00 -2.71 -1.23
H13 -1.97 -1.19 -1.17
H14 -0.98 -0.61 -2.54
H15 0.45 0.97 -1.40
H16 -1.16 1.28 -0.76
H17 -1.02 -0.07 1.16
H18 0.05 -2.09 1.00
H19 1.54 -1.43 0.59

Forces:
F1 3.87 0.86 -2.26
C2 -2.40 2.91 2.59
C3 -4.05 -5.85 3.82
C4 8.00 0.97 -1.47
C5 -3.38 -5.67 2.84
O6 0.85 2.72 -0.09
C7 4.00 1.52 0.51
F8 -1.38 -0.82 -1.35
F9 -2.55 -1.21 3.16
F10 0.35 -0.37 -1.53
C11 1.20 3.69 -2.08
H12 -1.54 -3.18 -0.65
H13 2.83 1.45 -0.81
H14 -0.25 0.41 -4.08
H15 -2.34 -0.76 1.18
H16 -3.68 3.75 -0.08
H17 1.84 0.95 -0.82
H18 -1.53 -1.35 1.46
H19 0.15 0.00 -0.30

CC(C)(C)c1ncccc1-c1ccc(C#N)cc1

Energy above the relaxed shape: 3.60 eV

Positions:
C1 1.60 -1.91 -0.51
C2 1.84 -0.43 -0.17
C3 3.34 -0.23 0.05
C4 1.42 0.44 -1.36
C5 1.08 -0.10 1.12
N6 1.82 -0.20 2.24
C7 1.27 0.05 3.43
C8 -0.05 0.42 3.59
C9 -0.84 0.51 2.46
C10 -0.29 0.23 1.20
C11 -1.24 0.31 0.05
C12 -1.59 1.56 -0.48
C13 -2.50 1.65 -1.52
C14 -3.18 0.86 -2.19
C15 -4.03 0.57 -3.11
N16 -4.79 0.64 -3.97
C17 -2.76 -0.76 -1.49
C18 -1.84 -0.84 -0.45
H19 1.91 -2.55 0.32
H20 0.55 -2.10 -0.73
H21 2.18 -2.18 -1.39
H22 3.56 0.80 0.32
H23 3.86 -0.46 -0.88
H24 3.72 -0.87 0.84
H25 0.44 0.20 -1.74
H26 2.14 0.28 -2.17
H27 1.44 1.50 -1.10
H28 1.93 -0.05 4.28
H29 -0.46 0.63 4.57
H30 -1.88 0.78 2.52
H31 -1.13 2.45 -0.08
H32 -2.77 2.61 -1.94
H33 -3.23 -1.65 -1.88
H34 -1.60 -1.80 -0.02

Forces:
C1 -0.01 -0.01 0.01
C2 0.02 0.00 -0.01
C3 0.00 -0.03 0.03
C4 0.02 0.01 0.00
C5 -0.01 -0.02 0.03
N6 -0.01 0.01 0.00
C7 -0.03 0.01 -0.01
C8 0.04 -0.02 0.01
C9 -0.05 0.00 0.01
C10 0.00 0.02 -0.06
C11 0.27 1.91 0.04
C12 0.90 -1.41 1.26
C13 1.96 7.58 1.28
C14 2.72 -11.87 4.58
C15 -4.02 1.27 -4.70
N16 -0.75 -0.75 -0.75
C17 0.03 2.37 -0.35
C18 -1.51 -0.38 -1.68
H19 0.00 0.01 -0.01
H20 0.01 0.00 0.00
H21 0.00 0.00 0.01
H22 0.00 0.01 0.00
H23 0.01 0.00 -0.01
H24 0.00 0.02 -0.02
H25 -0.01 -0.01 -0.01
H26 -0.01 -0.01 0.01
H27 0.00 -0.01 0.00
H28 0.00 0.00 0.00
H29 0.00 0.01 0.00
H30 0.02 0.00 -0.01
H31 -0.09 -0.05 -0.11
H32 0.71 1.35 0.66
H33 -0.16 0.08 -0.17
H34 -0.04 -0.10 -0.01